Computed bond dissociation enthalpies (gas phase, 298.15 K, some bonds left out, machine-learned potential, ±2 kJ/mol)

Clc1ccc(C2C=CNC=C2)cc1

| bond | radicals formed | bond dissociation enthalpy (kJ/mol) |
| --- | --- | --- |
| C-H | Clc1ccc([C]2C=CNC=C2)cc1 + [H] | 275 |
| C-C | Clc1cc[c]cc1 + [CH]1C=CNC=C1 | 318 |
| N-H | Clc1ccc(C2C=C[N]C=C2)cc1 + [H] | 344 |
| C-Cl | [Cl] + [c]1ccc(C2C=CNC=C2)cc1 | 407 |
| C-H | Clc1ccc(C2C=[C]NC=C2)cc1 + [H] | 471 |
| C-H | Clc1c[c]c(C2C=CNC=C2)cc1 + [H] | 471 |
| C-H | Clc1ccc(C2[C]=CNC=C2)cc1 + [H] | 475 |
| C-H | Clc1[c]cc(C2C=CNC=C2)cc1 + [H] | 476 |

COCC(=O)C=CCC1CC1

| bond | radicals formed | bond dissociation enthalpy (kJ/mol) |
| --- | --- | --- |
| C-O | C[O] + [CH2]C(=O)C=CCC1CC1 | 325 |
| C-C | [CH2]OC + O=[C]C=CCC1CC1 | 326 |
| C-H | COCC(=O)C=C[CH]C1CC1 + [H] | 333 |
| C-C | [CH2]C=CC(=O)COC + [CH]1CC1 | 338 |
| C-O | [CH3] + [O]CC(=O)C=CCC1CC1 | 346 |
| C-H | CO[CH]C(=O)C=CCC1CC1 + [H] | 351 |
| C-H | [CH2]OCC(=O)C=CCC1CC1 + [H] | 404 |
| C-C | COC[C]=O + [CH]=CCC1CC1 | 405 |
| C-C | [CH]=CC(=O)COC + [CH2]C1CC1 | 416 |
| C-H | COCC(=O)C=CC[C]1CC1 + [H] | 446 |
| C-H | COCC(=O)C=[C]CC1CC1 + [H] | 452 |
| C-H | COCC(=O)C=CCC1[CH]C1 + [H] | 456 |
| C-H | COCC(=O)[C]=CCC1CC1 + [H] | 462 |

O=[N+]([O-])N1CCC(c2ccccc2)C1

| bond | radicals formed | bond dissociation enthalpy (kJ/mol) |
| --- | --- | --- |
| N-N | O=[N+][O-] + c1ccc(C2CC[N]C2)cc1 | 196 |
| C-H | O=[N+]([O-])N1CC[C](c2ccccc2)C1 + [H] | 357 |
| C-H | O=[N+]([O-])N1[CH]C(c2ccccc2)CC1 + [H] | 384 |
| C-H | O=[N+]([O-])N1[CH]CC(c2ccccc2)C1 + [H] | 386 |
| C-H | O=[N+]([O-])N1C[CH]C(c2ccccc2)C1 + [H] | 413 |
| C-C | O=[N+]([O-])N1C[CH]CC1 + [c]1ccccc1 | 422 |
| C-H | O=[N+]([O-])N1CCC(c2[c]cccc2)C1 + [H] | 469 |
| C-H | O=[N+]([O-])N1CCC(c2c[c]ccc2)C1 + [H] | 472 |
| C-H | O=[N+]([O-])N1CCC(c2cc[c]cc2)C1 + [H] | 473 |

Cc1ccnc(C(F)(F)F)c1

| bond | radicals formed | bond dissociation enthalpy (kJ/mol) |
| --- | --- | --- |
| C-H | [CH2]c1ccnc(C(F)(F)F)c1 + [H] | 380 |
| C-C | [CH3] + FC(F)(F)c1c[c]ccn1 | 437 |
| C-C | Cc1c[c]ncc1 + F[C](F)F | 437 |
| C-H | Cc1c[c]nc(C(F)(F)F)c1 + [H] | 452 |
| C-H | Cc1[c]cnc(C(F)(F)F)c1 + [H] | 476 |
| C-H | Cc1[c]c(C(F)(F)F)ncc1 + [H] | 478 |
| C-F | Cc1ccnc([C](F)F)c1 + [F] | 535 |

CC(C)(C)c1cnccn1

| bond | radicals formed | bond dissociation enthalpy (kJ/mol) |
| --- | --- | --- |
| C-C | [CH3] + C[C](C)c1cnccn1 | 317 |
| C-C | C[C](C)C + [c]1cnccn1 | 403 |
| C-H | [CH2]C(C)(C)c1cnccn1 + [H] | 428 |
| C-H | CC(C)(C)c1[c]nccn1 + [H] | 444 |
| C-H | CC(C)(C)c1cnc[c]n1 + [H] | 446 |
| C-H | CC(C)(C)c1cn[c]cn1 + [H] | 450 |

CCN1CCSC1(O)C#Cc1coc(C(F)OC)c1F

| bond | radicals formed | bond dissociation enthalpy (kJ/mol) |
| --- | --- | --- |
| C-O | CCN1CCS[C]1C#Cc1coc(C(F)OC)c1F + [OH] | 317 |
| C-O | CCN1CCSC1(O)C#Cc1coc([CH]F)c1F + C[O] | 338 |
| C-N | [CH2]C + COC(F)c1occ(C#CC2(O)[N]CCS2)c1F | 343 |
| C-C | [CH3] + [CH2]N1CCSC1(O)C#Cc1coc(C(F)OC)c1F | 354 |
| C-O | CCN1CCSC1(O)C#Cc1coc(C([O])F)c1F + [CH3] | 359 |
| C-H | CCN1CCSC1(O)C#Cc1coc([C](F)OC)c1F + [H] | 384 |
| C-H | CCN1C[CH]SC1(O)C#Cc1coc(C(F)OC)c1F + [H] | 389 |
| C-H | CCN1[CH]CSC1(O)C#Cc1coc(C(F)OC)c1F + [H] | 389 |
| C-H | C[CH]N1CCSC1(O)C#Cc1coc(C(F)OC)c1F + [H] | 395 |
| C-H | [CH2]OC(F)c1occ(C#CC2(O)SCCN2CC)c1F + [H] | 417 |
| C-H | [CH2]CN1CCSC1(O)C#Cc1coc(C(F)OC)c1F + [H] | 424 |
| C-F | CCN1CCSC1(O)C#Cc1coc([CH]OC)c1F + [F] | 429 |
| C-C | CCN1CCSC1(O)C#Cc1co[c]c1F + CO[CH]F | 465 |
| C-C | CCN1CCS[C]1O + [C]#Cc1coc(C(F)OC)c1F | 470 |
| C-H | CCN1CCSC1(O)C#Cc1[c]oc(C(F)OC)c1F + [H] | 504 |
| C-F | CCN1CCSC1(O)C#Cc1[c]c(C(F)OC)oc1 + [F] | 532 |
| C-C | [C]#CC1(O)SCCN1CC + COC(F)c1oc[c]c1F | 611 |